# Electron affinities of radicals, computed (isolated molecules, 298.15 K, ±2 kJ/mol)

radical: anion; electron affinity (kJ/mol)
CS(=O)(=O)c1cc([S])n[nH]1: CS(=O)(=O)c1cc([S-])n[nH]1; 263
[CH2]S(=O)(=O)c1cc(S)n[nH]1: [CH2-]S(=O)(=O)c1cc(S)n[nH]1; 272
CS(=O)(=O)C1=CC(S)=N[N]1: CS(=O)(=O)c1cc(S)n[n-]1; 355